Computed reaction thermochemistry (isolated molecules, 298.15 K, ±2 to 5 kJ/mol)

reaction: type; heat of reaction (kJ/mol)
- CC(N)(O)c1ccc(Cl)cc1 + C ⇌ CC + NC(O)c1ccc(Cl)cc1: exchange of groups with methane; 34
- CC(N)(O)c1ccc(Cl)cc1 + O[N+](=O)[O-] ⇌ CC(N)(O)c1ccc(Cl)cc1[N+](=O)[O-] + O: nitration of the aromatic ring with nitric acid; -103
- CC(N)(O)c1ccc(Cl)cc1 + ClCl ⇌ CC(N)(O)c1ccc(Cl)c(Cl)c1 + Cl: chlorination of the aromatic ring; -114
- CC(N)(O)c1ccc(Cl)cc1 + ClCl ⇌ NC(O)(CCl)c1ccc(Cl)cc1 + Cl: chlorination of a saturated carbon; -124
- CC(CCN(C)C)OS(C)(=O)=O + C ⇌ CC + CN(C)CCCOS(C)(=O)=O: exchange of groups with methane; 33
- CC(CCN(C)C)OS(C)(=O)=O + N ⇌ CC(N)CCN(C)C + CS(=O)(=O)O: exchange of methylsulfonyloxy for amino; 16
- CC(CCN(C)C)OS(C)(=O)=O + ClCl ⇌ CC(CC(Cl)N(C)C)OS(C)(=O)=O + Cl: chlorination of a saturated carbon; -148
- CC(CCN(C)C)OS(C)(=O)=O + ClCl ⇌ CC(CCN(C)CCl)OS(C)(=O)=O + Cl: chlorination of a saturated carbon; -148
- C=CC(SC=CCO)C(N)=O + C ⇌ C=CC(SC=CC)C(N)=O + CO: exchange of groups with methane; 25
- C=CC(SC=CCO)C(N)=O + ClCl ⇌ C=CC(Cl)(SC=CCO)C(N)=O + Cl: chlorination of a saturated carbon; -103
- C=CC(SC=CCO)C(N)=O + [H][H] ⇌ CCC(SC=CCO)C(N)=O: hydrogenation of the C=C bond; -128
- C=CC(SC=CCO)C(N)=O + O ⇌ C=CC(SC=CCO)C(=O)O + N: hydrolysis of the C(=O)-N bond; 15
- O=C(O)CNC(C(=O)O)c1ccc(Cl)cc1 + ClCl ⇌ O=C(O)CNC(C(=O)O)c1ccc(Cl)c(Cl)c1 + Cl: chlorination of the aromatic ring; -114
- O=C(O)CNC(C(=O)O)c1ccc(Cl)cc1 + ClCl ⇌ O=C(O)CNC(Cl)(C(=O)O)c1ccc(Cl)cc1 + Cl: chlorination of a saturated carbon; -112
- O=C(O)CNC(C(=O)O)c1ccc(Cl)cc1 + O[N+](=O)[O-] ⇌ O=C(O)CNC(C(=O)O)c1ccc(Cl)c([N+](=O)[O-])c1 + O: nitration of the aromatic ring with nitric acid; -91
- O=C(O)CNC(C(=O)O)c1ccc(Cl)cc1 ⇌ O=C(O)CNCc1ccc(Cl)cc1 + O=C=O: loss of carbon dioxide; -25
- CN=C(Cc1ccc(F)cc1)S(C)=O + ClCl ⇌ CN=C(Cc1ccc(F)c(Cl)c1)S(C)=O + Cl: chlorination of the aromatic ring; -112
- CN=C(Cc1ccc(F)cc1)S(C)=O + ClCl ⇌ CS(=O)C(Cc1ccc(F)cc1)=NCCl + Cl: chlorination of a saturated carbon; -115
- CN=C(Cc1ccc(F)cc1)S(C)=O + O[N+](=O)[O-] ⇌ CN=C(Cc1ccc(F)c([N+](=O)[O-])c1)S(C)=O + O: nitration of the aromatic ring with nitric acid; -99
- CN=C(Cc1ccc(F)cc1)S(C)=O + C ⇌ CN=C(C)S(C)=O + Cc1ccc(F)cc1: exchange of groups with methane; 15
- O=C(NC12CCCNC1CCC2)c1nccc2c1CCCCC2 + O[N+](=O)[O-] ⇌ O=C(NC12CCCNC1CCC2)c1ncc([N+](=O)[O-])c2c1CCCCC2 + O: nitration of the aromatic ring with nitric acid; -116
- O=C(NC12CCCNC1CCC2)c1nccc2c1CCCCC2 + ClCl ⇌ O=C(NC12CCCNC1CCC2Cl)c1nccc2c1CCCCC2 + Cl: chlorination of a saturated carbon; -106
- O=C(NC12CCCNC1CCC2)c1nccc2c1CCCCC2 + O[N+](=O)[O-] ⇌ O=C(NC12CCCNC1CCC2)c1nc([N+](=O)[O-])cc2c1CCCCC2 + O: nitration of the aromatic ring with nitric acid; -117
- O=C(NC12CCCNC1CCC2)c1nccc2c1CCCCC2 + C ⇌ Cc1nccc2c1CCCCC2 + O=CNC12CCCNC1CCC2: exchange of groups with methane; 31
- CSCOC(=O)NCCO + ClCl ⇌ CSCOC(=O)NCC(O)Cl + Cl: chlorination of a saturated carbon; -147
- CSCOC(=O)NCCO ⇌ CSCOC(=O)NCC=O + [H][H]: loss of hydrogen from the alcohol; 77
- CSCOC(=O)NCCO + C ⇌ CCO + CNC(=O)OCSC: exchange of groups with methane; 24
- CSCOC(=O)NCCO ⇌ C=CNC(=O)OCSC + O: loss of water; 27
- CS(=O)(=O)c1ncc(N)cn1 + ClCl ⇌ Nc1cnc(S(=O)(=O)CCl)nc1 + Cl: chlorination of a saturated carbon; -96
- CS(=O)(=O)c1ncc(N)cn1 + O[N+](=O)[O-] ⇌ CS(=O)(=O)c1ncc(N)c([N+](=O)[O-])n1 + O: nitration of the aromatic ring with nitric acid; -118
- CS(=O)(=O)c1ncc(N)cn1 + ClCl ⇌ CS(=O)(=O)c1ncc(N)c(Cl)n1 + Cl: chlorination of the aromatic ring; -132
- OCCc1nncs1 + O[N+](=O)[O-] ⇌ O=[N+]([O-])c1nnc(CCO)s1 + O: nitration of the aromatic ring with nitric acid; -82
- OCCc1nncs1 + C ⇌ CCc1nncs1 + CO: exchange of groups with methane; 33
- OCCc1nncs1 + ClCl ⇌ OCC(Cl)c1nncs1 + Cl: chlorination of a saturated carbon; -110
- OCCc1nncs1 + ClCl ⇌ OC(Cl)Cc1nncs1 + Cl: chlorination of a saturated carbon; -142
- O=[N+]([O-])c1ccc(CSSCF)cc1 + ClCl ⇌ O=[N+]([O-])c1ccc(CSSCF)cc1Cl + Cl: chlorination of the aromatic ring; -93
- O=[N+]([O-])c1ccc(CSSCF)cc1 + ClCl ⇌ O=[N+]([O-])c1ccc(C(Cl)SSCF)cc1 + Cl: chlorination of a saturated carbon; -110
- O=[N+]([O-])c1ccc(CSSCF)cc1 + C ⇌ CSSCF + Cc1ccc([N+](=O)[O-])cc1: exchange of groups with methane; 15
- O=[N+]([O-])c1ccc(CSSCF)cc1 + O[N+](=O)[O-] ⇌ O=[N+]([O-])c1ccc(CSSCF)c([N+](=O)[O-])c1 + O: nitration of the aromatic ring with nitric acid; -107
- COc1ccc[nH]1 + ClCl ⇌ COc1cc(Cl)c[nH]1 + Cl: chlorination of the aromatic ring; -115
- COc1ccc[nH]1 + O[N+](=O)[O-] ⇌ COc1ccc([N+](=O)[O-])[nH]1 + O: nitration of the aromatic ring with nitric acid; -137
- COc1ccc[nH]1 + ClCl ⇌ ClCOc1ccc[nH]1 + Cl: chlorination of a saturated carbon; -124
- COc1ccc[nH]1 + O[N+](=O)[O-] ⇌ COc1[nH]ccc1[N+](=O)[O-] + O: nitration of the aromatic ring with nitric acid; -120
- CC(=O)COC(=O)NCc1ccccc1 + CO ⇌ COC(C)(O)COC(=O)NCc1ccccc1: addition of methanol to the carbonyl group; -44
- CC(=O)COC(=O)NCc1ccccc1 + C#N ⇌ CC(O)(C#N)COC(=O)NCc1ccccc1: addition of hydrogen cyanide to the carbonyl group; -54
- CC(=O)COC(=O)NCc1ccccc1 + ClCl ⇌ O=C(CCl)COC(=O)NCc1ccccc1 + Cl: chlorination of a saturated carbon; -106
- CC(=O)COC(=O)NCc1ccccc1 + O[N+](=O)[O-] ⇌ CC(=O)COC(=O)NCc1ccc([N+](=O)[O-])cc1 + O: nitration of the aromatic ring with nitric acid; -133